Bonds broken and formed (computed, isolated molecules, 298.15 K, bond dissociation enthalpies in kcal/mol, machine-learned potential, ±0.5 kcal/mol):

CC(=O)OCC=CN + hydrogen peroxide (OO) → NC=CCO + peracetic acid (CC(=O)OO): ΔH 1.0 kcal/mol
  broken: C-O in CC(=O)OCC=CN 74.5, O-O in hydrogen peroxide (OO) 50.1
  formed: C-O in NC=CCO 77.8, O-O in peracetic acid (CC(=O)OO) 45.8

O=C(O)CCC(F)Cl + chlorine (ClCl) → O=C(O)CCl + FC(Cl)CCl: ΔH -13.3 kcal/mol
  broken: C-C in O=C(O)CCC(F)Cl 87.7, Cl-Cl in chlorine (ClCl) 57.8
  formed: C-Cl in O=C(O)CCl 75.9, C-Cl in FC(Cl)CCl 82.9